Conformers, calculated (gas phase, atoms numbered as in the SMILES, hydrogens last, from a machine-learned potential, ±0.1 kcal/mol):

C#C[C@H]1C[C@@H](c2ccccc2)CC[C@H]1F

conformer	shape	energy above the lowest (kcal/mol)
1	C4-C5-C6-C7 62°; C2 on C3 equatorial; C6 on C5 equatorial; F15 on C14 axial	0.00
2	C4-C5-C6-C7 63°	6.32
3	C4-C5-C6-C7 -125°	7.48
4	C4-C5-C6-C7 -140°	7.51

C#C[C@H]1C[C@@H](c2ccccc2)CC[C@@H]1F

conformer	shape	energy above the lowest (kcal/mol)
1	C4-C5-C6-C7 -118°; C2 on C3 equatorial; C6 on C5 equatorial; F15 on C14 equatorial	0.00
2	C4-C5-C6-C7 54°	4.72
3	C4-C5-C6-C7 -115°	4.92

C#C[C@H]1CC[C@H](C#C)[C@H](C=O)C1

conformer	shape	energy above the lowest (kcal/mol)
1	C6-C9-C10-O11 -137°; C2 on C3 axial; C7 on C6 axial; C10 on C9 equatorial	0.00
2	C6-C9-C10-O11 16°; C2 on C3 axial; C7 on C6 axial; C10 on C9 equatorial	0.69
3	C6-C9-C10-O11 -134°; C2 on C3 equatorial; C7 on C6 equatorial; C10 on C9 axial	0.91
4	C6-C9-C10-O11 -133°	6.89

C#C[C@H]1CC[C@H](C#C)[C@@H](C=O)C1

conformer	shape	energy above the lowest (kcal/mol)
1	C6-C9-C10-O11 -14°; C2 on C3 axial; C7 on C6 axial; C10 on C9 axial	0.00
2	C6-C9-C10-O11 122°; C2 on C3 equatorial; C7 on C6 equatorial; C10 on C9 equatorial	0.53
3	C6-C9-C10-O11 20°; C2 on C3 equatorial; C7 on C6 equatorial; C10 on C9 equatorial	1.00
4	C6-C9-C10-O11 13°	5.90
5	C6-C9-C10-O11 -14°	5.95

C#C[C@H]1CC[C@@H](C#C)[C@@H](C=O)C1

conformer	shape	energy above the lowest (kcal/mol)
1	C6-C9-C10-O11 139°; C2 on C3 equatorial; C7 on C6 axial; C10 on C9 equatorial	0.00
2	C6-C9-C10-O11 -168°; C2 on C3 axial; C7 on C6 equatorial; C10 on C9 axial	1.82
3	C6-C9-C10-O11 -5°; C2 on C3 axial; C7 on C6 equatorial; C10 on C9 axial	2.72
4	C6-C9-C10-O11 126°	5.86

C#C[C@H]1CC[C@H](C(=O)O)[C@H](NC(C)=O)C1

conformer	shape	energy above the lowest (kcal/mol)
1	C5-C6-C7-O8 -122°; C6-C7-O9-H23 179°; C6-C10-N11-C12 83°; C10-N11-C12-C13 -173°; C2 on C3 axial; C7 on C6 axial; N11 on C10 equatorial	0.00
2	C5-C6-C7-O8 -40°; C6-C7-O9-H23 177°; C6-C10-N11-C12 160°; C10-N11-C12-C13 -171°; C2 on C3 equatorial; C7 on C6 equatorial; N11 on C10 axial; hydrogen bond N11-H···O8 2.28 Å	1.15
3	C5-C6-C7-O8 -32°; C6-C7-O9-H23 172°; C6-C10-N11-C12 90°; C10-N11-C12-C13 -169°; C2 on C3 equatorial; C7 on C6 equatorial; N11 on C10 axial	1.78
4	C5-C6-C7-O8 0°; C6-C7-O9-H23 -178°; C6-C10-N11-C12 151°; C10-N11-C12-C13 177°; C2 on C3 axial; C7 on C6 axial; N11 on C10 equatorial	2.38
5	C5-C6-C7-O8 -119°; C6-C7-O9-H23 179°; C6-C10-N11-C12 99°; C10-N11-C12-C13 8°; C2 on C3 axial; C7 on C6 axial; N11 on C10 equatorial	3.35